Geometry of C=C(O)CCl, C3H5ClO (calculated, isolated molecules, Å, at the energy minimum)

Rotational constants (GHz): 8.416, 2.464, 2.070

10
C=C(O)CCl C3H5ClO
C -0.814 -1.126 -0.667
C 0.148 -0.351 -0.169
O 1.444 -0.766 -0.147
C -0.104 1.044 0.293
Cl 0.624 1.321 1.913
H -1.828 -0.765 -0.708
H -0.587 -2.109 -1.049
H 1.913 -0.261 0.525
H 0.369 1.769 -0.366
H -1.165 1.244 0.374